# Calculated conformers (gas phase, atoms numbered as in the SMILES, hydrogens last, from a machine-learned potential, ±0.4 kJ/mol)

## C=CCC[C@H](C)P(C)(C)=O

conformer: shape | relative energy (kJ/mol)
- 1: C1-C2-C3-C4 122°; C2-C3-C4-C5 -59°; C3-C4-C5-C6 -62°; C4-C5-P7-C8 77° | 0.0
- 2: C1-C2-C3-C4 -119°; C2-C3-C4-C5 -175°; C3-C4-C5-C6 -65°; C4-C5-P7-C8 75° | 2.4
- 3: C1-C2-C3-C4 -117°; C2-C3-C4-C5 -175°; C3-C4-C5-C6 -65°; C4-C5-P7-C8 -60° | 3.0
- 4: C1-C2-C3-C4 -118°; C2-C3-C4-C5 -179°; C3-C4-C5-C6 62°; C4-C5-P7-C8 -52° | 3.1
- 5: C1-C2-C3-C4 -110°; C2-C3-C4-C5 -57°; C3-C4-C5-C6 -58°; C4-C5-P7-C8 -175° | 3.3

## C=CCC[C@H](C)S

- 1: C1-C2-C3-C4 -117°; C2-C3-C4-C5 63°; C3-C4-C5-C6 -172°; C4-C5-S7-H19 65° | 0.0
- 2: C1-C2-C3-C4 118°; C2-C3-C4-C5 177°; C3-C4-C5-C6 -172°; C4-C5-S7-H19 65° | 2.5
- 3: C1-C2-C3-C4 -117°; C2-C3-C4-C5 177°; C3-C4-C5-C6 -175°; C4-C5-S7-H19 -68° | 2.9
- 4: C1-C2-C3-C4 122°; C2-C3-C4-C5 -60°; C3-C4-C5-C6 -62°; C4-C5-S7-H19 -180° | 3.0
- 5: C1-C2-C3-C4 1°; C2-C3-C4-C5 178°; C3-C4-C5-C6 -172°; C4-C5-S7-H19 66° | 3.2

## CC(=O)[C@H](C)CCC(C)C

- 1: C1-C2-C4-C5 -91°; C2-C4-C6-C7 -65°; C4-C6-C7-C8 175°; C6-C7-C8-C9 62° | 0.0
- 2: C1-C2-C4-C5 -109°; C2-C4-C6-C7 -64°; C4-C6-C7-C8 -175°; C6-C7-C8-C9 -63° | 0.4
- 3: C1-C2-C4-C5 -96°; C2-C4-C6-C7 -80°; C4-C6-C7-C8 67°; C6-C7-C8-C9 -174° | 2.2
- 4: C1-C2-C4-C5 56°; C2-C4-C6-C7 -52°; C4-C6-C7-C8 -57°; C6-C7-C8-C9 -57° | 2.3
- 5: C1-C2-C4-C5 67°; C2-C4-C6-C7 -58°; C4-C6-C7-C8 -175°; C6-C7-C8-C9 173° | 2.9

## CC(=O)[C@H](C)CCCO

- 1: C1-C2-C4-C5 -87°; C2-C4-C6-C7 -76°; C4-C6-C7-C8 65°; C6-C7-C8-O9 59°; C7-C8-O9-H23 -76°; hydrogen bond O9-H···O3 2.00 Å | 0.0
- 2: C1-C2-C4-C5 -43°; C2-C4-C6-C7 84°; C4-C6-C7-C8 -64°; C6-C7-C8-O9 -61°; C7-C8-O9-H23 76°; hydrogen bond O9-H···O3 1.95 Å | 4.2
- 3: C1-C2-C4-C5 -94°; C2-C4-C6-C7 -58°; C4-C6-C7-C8 -64°; C6-C7-C8-O9 73°; C7-C8-O9-H23 174° | 8.4
- 4: C1-C2-C4-C5 -180°; C2-C4-C6-C7 62°; C4-C6-C7-C8 -167°; C6-C7-C8-O9 65°; C7-C8-O9-H23 -180° | 9.2
- 5: C1-C2-C4-C5 50°; C2-C4-C6-C7 -54°; C4-C6-C7-C8 -56°; C6-C7-C8-O9 -55°; C7-C8-O9-H23 179° | 10.2

## CC(=O)CC[C@H](C)C(C)C

- 1: C1-C2-C4-C5 166°; C2-C4-C5-C6 -73°; C4-C5-C6-C7 -75°; C5-C6-C8-C9 54° | 0.0
- 2: C1-C2-C4-C5 169°; C2-C4-C5-C6 -71°; C4-C5-C6-C7 -71°; C5-C6-C8-C9 -168° | 0.3
- 3: C1-C2-C4-C5 -165°; C2-C4-C5-C6 64°; C4-C5-C6-C7 179°; C5-C6-C8-C9 59° | 0.3
- 4: C1-C2-C4-C5 178°; C2-C4-C5-C6 -175°; C4-C5-C6-C7 -66°; C5-C6-C8-C9 67° | 0.9
- 5: C1-C2-C4-C5 -61°; C2-C4-C5-C6 -56°; C4-C5-C6-C7 -62°; C5-C6-C8-C9 58° | 1.9